# Tautomeric equilibria, computed (gas phase, 298.15 K, ±0.3 to 0.7 kcal/mol)

{"tautomer_a": "OC1=C(c2ccncc2)C(=S)C(O)N1", "tautomer_b": "O=C1NC(=O)C(c2ccncc2)C1S", "delta_h_a_to_b_kcal_per_mol": -25.7, "delta_g_a_to_b_kcal_per_mol": -26.0, "b_at_equilibrium": ">99"}
{"tautomer_a": "O=C1NC(O)C(=S)C1=C1C=CNC=C1", "tautomer_b": "O=C1NC(=O)C(c2ccncc2)C1S", "delta_h_a_to_b_kcal_per_mol": -17.1, "delta_g_a_to_b_kcal_per_mol": -17.3, "b_at_equilibrium": ">99"}
{"tautomer_a": "Oc1[nH]c(O)c(-c2ccncc2)c1S", "tautomer_b": "O=C1NC(=O)C(c2ccncc2)C1S", "delta_h_a_to_b_kcal_per_mol": -25.2, "delta_g_a_to_b_kcal_per_mol": -24.9, "b_at_equilibrium": ">99"}
{"tautomer_a": "OC1=NC(O)=C(c2ccncc2)C1S", "tautomer_b": "O=C1NC(=O)C(c2ccncc2)C1S", "delta_h_a_to_b_kcal_per_mol": -25.1, "delta_g_a_to_b_kcal_per_mol": -25.2, "b_at_equilibrium": ">99"}
{"tautomer_a": "CC(CC(O)=NC(F)(F)F)C1CCCCCC1", "tautomer_b": "CC(CC(=O)NC(F)(F)F)C1CCCCCC1", "delta_h_a_to_b_kcal_per_mol": -8.2, "delta_g_a_to_b_kcal_per_mol": -8.6, "b_at_equilibrium": ">99"}
{"tautomer_a": "CC(C=C(O)NC(F)(F)F)C1CCCCCC1", "tautomer_b": "CC(CC(=O)NC(F)(F)F)C1CCCCCC1", "delta_h_a_to_b_kcal_per_mol": -20.9, "delta_g_a_to_b_kcal_per_mol": -20.8, "b_at_equilibrium": ">99"}
{"tautomer_a": "CS(=O)(=O)C(O)=CCC(=O)CC#N", "tautomer_b": "CS(=O)(=O)C(=O)CCC(=O)CC#N", "delta_h_a_to_b_kcal_per_mol": -8.8, "delta_g_a_to_b_kcal_per_mol": -9.0, "b_at_equilibrium": ">99"}
{"tautomer_a": "CS(=O)(=O)C(O)=CCC(O)=CC#N", "tautomer_b": "CS(=O)(=O)C(=O)CCC(=O)CC#N", "delta_h_a_to_b_kcal_per_mol": -12.4, "delta_g_a_to_b_kcal_per_mol": -12.6, "b_at_equilibrium": ">99"}
{"tautomer_a": "CS(=O)(=O)C(=O)CC=C(O)CC#N", "tautomer_b": "CS(=O)(=O)C(=O)CCC(=O)CC#N", "delta_h_a_to_b_kcal_per_mol": -9.1, "delta_g_a_to_b_kcal_per_mol": -9.4, "b_at_equilibrium": ">99"}
{"tautomer_a": "CS(=O)(=O)C(=O)CCC(O)=CC#N", "tautomer_b": "CS(=O)(=O)C(=O)CCC(=O)CC#N", "delta_h_a_to_b_kcal_per_mol": -4.4, "delta_g_a_to_b_kcal_per_mol": -5.1, "b_at_equilibrium": ">99"}
{"tautomer_a": "O=C1C=CSC1", "tautomer_b": "Oc1ccsc1", "delta_h_a_to_b_kcal_per_mol": -0.1, "delta_g_a_to_b_kcal_per_mol": 0.2, "b_at_equilibrium": 41}
{"tautomer_a": "C=C(O)c1cccc2ccc(C(=O)OC)cc12", "tautomer_b": "COC(=O)c1ccc2cccc(C(C)=O)c2c1", "delta_h_a_to_b_kcal_per_mol": -11.1, "delta_g_a_to_b_kcal_per_mol": -11.2, "b_at_equilibrium": ">99"}
{"tautomer_a": "CCOC(O)C(=O)C(C)(C)C", "tautomer_b": "CCOC(=O)C(O)C(C)(C)C", "delta_h_a_to_b_kcal_per_mol": -14.3, "delta_g_a_to_b_kcal_per_mol": -13.8, "b_at_equilibrium": ">99"}
{"tautomer_a": "CCOC(O)=C(O)C(C)(C)C", "tautomer_b": "CCOC(=O)C(O)C(C)(C)C", "delta_h_a_to_b_kcal_per_mol": -28.7, "delta_g_a_to_b_kcal_per_mol": -28.4, "b_at_equilibrium": ">99"}
{"tautomer_a": "CC(CC1CC1)OC(O)=Cc1ccco1", "tautomer_b": "CC(CC1CC1)OC(=O)Cc1ccco1", "delta_h_a_to_b_kcal_per_mol": -19.2, "delta_g_a_to_b_kcal_per_mol": -19.4, "b_at_equilibrium": ">99"}
{"tautomer_a": "C=C(O)C(C)Cl", "tautomer_b": "CC(=O)C(C)Cl", "delta_h_a_to_b_kcal_per_mol": -10.6, "delta_g_a_to_b_kcal_per_mol": -11.5, "b_at_equilibrium": ">99"}
{"tautomer_a": "CC(O)=C(C)Cl", "tautomer_b": "CC(=O)C(C)Cl", "delta_h_a_to_b_kcal_per_mol": -7.0, "delta_g_a_to_b_kcal_per_mol": -7.4, "b_at_equilibrium": ">99"}
{"tautomer_a": "CNCC(O)=Nc1nn(C(C)(C)C)cc1C", "tautomer_b": "CNCC(=O)Nc1nn(C(C)(C)C)cc1C", "delta_h_a_to_b_kcal_per_mol": -6.9, "delta_g_a_to_b_kcal_per_mol": -6.6, "b_at_equilibrium": ">99"}
{"tautomer_a": "CNC=C(O)N=c1[nH]n(C(C)(C)C)cc1C", "tautomer_b": "CNCC(=O)Nc1nn(C(C)(C)C)cc1C", "delta_h_a_to_b_kcal_per_mol": -36.7, "delta_g_a_to_b_kcal_per_mol": -36.6, "b_at_equilibrium": ">99"}
{"tautomer_a": "CNCC(=O)N=c1[nH]n(C(C)(C)C)cc1C", "tautomer_b": "CNCC(=O)Nc1nn(C(C)(C)C)cc1C", "delta_h_a_to_b_kcal_per_mol": -15.9, "delta_g_a_to_b_kcal_per_mol": -15.8, "b_at_equilibrium": ">99"}
{"tautomer_a": "CNC=C(O)Nc1nn(C(C)(C)C)cc1C", "tautomer_b": "CNCC(=O)Nc1nn(C(C)(C)C)cc1C", "delta_h_a_to_b_kcal_per_mol": -20.6, "delta_g_a_to_b_kcal_per_mol": -20.2, "b_at_equilibrium": ">99"}
{"tautomer_a": "C[Si](C)(C)N=C(O)Nc1ccc(F)cc1", "tautomer_b": "C[Si](C)(C)NC(=O)Nc1ccc(F)cc1", "delta_h_a_to_b_kcal_per_mol": -17.5, "delta_g_a_to_b_kcal_per_mol": -17.4, "b_at_equilibrium": ">99"}
{"tautomer_a": "C[Si](C)(C)NC(O)=Nc1ccc(F)cc1", "tautomer_b": "C[Si](C)(C)NC(=O)Nc1ccc(F)cc1", "delta_h_a_to_b_kcal_per_mol": -12.0, "delta_g_a_to_b_kcal_per_mol": -12.3, "b_at_equilibrium": ">99"}
{"tautomer_a": "C=C(O)c1ccc(C(=O)OC)[nH]1", "tautomer_b": "COC(=O)c1ccc(C(C)=O)[nH]1", "delta_h_a_to_b_kcal_per_mol": -13.8, "delta_g_a_to_b_kcal_per_mol": -14.4, "b_at_equilibrium": ">99"}
{"tautomer_a": "COC(=O)C1C=CC(C(C)=O)=N1", "tautomer_b": "COC(=O)c1ccc(C(C)=O)[nH]1", "delta_h_a_to_b_kcal_per_mol": -26.0, "delta_g_a_to_b_kcal_per_mol": -25.8, "b_at_equilibrium": ">99"}
{"tautomer_a": "COC(=O)C1=NC(C(C)=O)C=C1", "tautomer_b": "COC(=O)c1ccc(C(C)=O)[nH]1", "delta_h_a_to_b_kcal_per_mol": -27.0, "delta_g_a_to_b_kcal_per_mol": -27.0, "b_at_equilibrium": ">99"}
{"tautomer_a": "COC(O)=C1C=CC(C(C)=O)=N1", "tautomer_b": "COC(=O)c1ccc(C(C)=O)[nH]1", "delta_h_a_to_b_kcal_per_mol": -27.7, "delta_g_a_to_b_kcal_per_mol": -27.9, "b_at_equilibrium": ">99"}
{"tautomer_a": "CC(O)=C1C=C1", "tautomer_b": "CC(=O)C1C=C1", "delta_h_a_to_b_kcal_per_mol": -21.9, "delta_g_a_to_b_kcal_per_mol": -21.8, "b_at_equilibrium": ">99"}
{"tautomer_a": "C=C(O)C1=CC1", "tautomer_b": "CC(=O)C1C=C1", "delta_h_a_to_b_kcal_per_mol": -10.7, "delta_g_a_to_b_kcal_per_mol": -10.8, "b_at_equilibrium": ">99"}
{"tautomer_a": "C=C(O)C1C=C1", "tautomer_b": "CC(=O)C1C=C1", "delta_h_a_to_b_kcal_per_mol": -13.2, "delta_g_a_to_b_kcal_per_mol": -13.5, "b_at_equilibrium": ">99"}
{"tautomer_a": "CC(=O)C1=CC1", "tautomer_b": "CC(=O)C1C=C1", "delta_h_a_to_b_kcal_per_mol": -2.1, "delta_g_a_to_b_kcal_per_mol": -1.3, "b_at_equilibrium": 89}